Bond strengths, calculated (gas phase, 298.15 K, ±0.02 eV):

CC(CN)CC(C)(C)C

bond: radicals formed | bond dissociation enthalpy (eV)
- C-H: [CH2]C(C)(C)CC(C)CN + hydrogen atom ([H]) | 4.411
- C-H: [CH2]C(CN)CC(C)(C)C + hydrogen atom ([H]) | 4.372
- N-H: CC(C[NH])CC(C)(C)C + hydrogen atom ([H]) | 4.320
- C-H: CC([CH]C(C)(C)C)CN + hydrogen atom ([H]) | 4.212
- C-H: C[C](CN)CC(C)(C)C + hydrogen atom ([H]) | 4.132
- C-H: CC([CH]N)CC(C)(C)C + hydrogen atom ([H]) | 3.985
- C-C: methyl radical ([CH3]) + CC(C)(C)C[CH]CN | 3.745
- C-C: C[CH]CN + [CH2]C(C)(C)C | 3.732
- C-N: [CH2]C(C)CC(C)(C)C + amino radical ([NH2]) | 3.703
- C-C: C[C](C)CC(C)CN + methyl radical ([CH3]) | 3.685
- C-C: [CH2]C(C)CN + tert-butyl radical (C[C](C)C) | 3.640
- C-C: C[CH]CC(C)(C)C + [CH2]N | 3.399

CC(CN)CCc1ccccc1

- C-H: CC(CN)CCc1cc[c]cc1 + hydrogen atom ([H]) | 4.895
- C-H: CC(CN)CCc1c[c]ccc1 + hydrogen atom ([H]) | 4.873
- C-H: CC(CN)CCc1[c]cccc1 + hydrogen atom ([H]) | 4.872
- C-C: [CH2]CC(C)CN + phenyl radical ([c]1ccccc1) | 4.454
- C-H: [CH2]C(CN)CCc1ccccc1 + hydrogen atom ([H]) | 4.398
- N-H: CC(C[NH])CCc1ccccc1 + hydrogen atom ([H]) | 4.303
- C-H: CC([CH]Cc1ccccc1)CN + hydrogen atom ([H]) | 4.293
- C-H: C[C](CN)CCc1ccccc1 + hydrogen atom ([H]) | 4.173
- C-H: CC([CH]N)CCc1ccccc1 + hydrogen atom ([H]) | 3.961
- C-C: methyl radical ([CH3]) + NC[CH]CCc1ccccc1 | 3.852
- C-C: C[CH]CN + [CH2]Cc1ccccc1 | 3.840
- C-H: CC(CN)C[CH]c1ccccc1 + hydrogen atom ([H]) | 3.805
- C-N: [CH2]C(C)CCc1ccccc1 + amino radical ([NH2]) | 3.704
- C-C: C[CH]CCc1ccccc1 + [CH2]N | 3.495
- C-C: [CH2]C(C)CN + benzyl radical ([CH2]c1ccccc1) | 3.343

CC(CO)CBr

- O-H: CC(C[O])CBr + hydrogen atom ([H]) | 4.561
- C-H: [CH2]C(CO)CBr + hydrogen atom ([H]) | 4.430
- C-H: CC([CH]Br)CO + hydrogen atom ([H]) | 4.299
- C-H: CC([CH]O)CBr + hydrogen atom ([H]) | 4.141
- C-O: [CH2]C(C)CBr + hydroxyl radical ([OH]) | 4.123
- C-H: C[C](CO)CBr + hydrogen atom ([H]) | 4.059
- C-C: C[CH]CO + [CH2]Br | 3.893
- C-C: methyl radical ([CH3]) + OC[CH]CBr | 3.738
- C-C: C[CH]CBr + [CH2]O | 3.591
- C-Br: [CH2]C(C)CO + bromine atom ([Br]) | 3.128

CC(CO)CC(C)(C)C

- O-H: CC(C[O])CC(C)(C)C + hydrogen atom ([H]) | 4.534
- C-H: [CH2]C(C)(C)CC(C)CO + hydrogen atom ([H]) | 4.402
- C-H: [CH2]C(CO)CC(C)(C)C + hydrogen atom ([H]) | 4.364
- C-H: CC([CH]C(C)(C)C)CO + hydrogen atom ([H]) | 4.241
- C-H: CC([CH]O)CC(C)(C)C + hydrogen atom ([H]) | 4.128
- C-H: C[C](CO)CC(C)(C)C + hydrogen atom ([H]) | 4.127
- C-O: [CH2]C(C)CC(C)(C)C + hydroxyl radical ([OH]) | 4.087
- C-C: methyl radical ([CH3]) + CC(C)(C)C[CH]CO | 3.740
- C-C: C[CH]CO + [CH2]C(C)(C)C | 3.735
- C-C: C[C](C)CC(C)CO + methyl radical ([CH3]) | 3.695
- C-C: [CH2]C(C)CO + tert-butyl radical (C[C](C)C) | 3.642
- C-C: C[CH]CC(C)(C)C + [CH2]O | 3.597

CC(CO)CC(N)=O

- N-H: CC(CO)CC([NH])=O + hydrogen atom ([H]) | 4.902
- O-H: CC(C[O])CC(N)=O + hydrogen atom ([H]) | 4.590
- C-H: [CH2]C(CO)CC(N)=O + hydrogen atom ([H]) | 4.409
- C-N: CC(CO)C[C]=O + amino radical ([NH2]) | 4.355
- C-O: [CH2]C(C)CC(N)=O + hydroxyl radical ([OH]) | 4.199
- C-H: C[C](CO)CC(N)=O + hydrogen atom ([H]) | 4.186
- C-H: CC([CH]C(N)=O)CO + hydrogen atom ([H]) | 4.105
- C-H: CC([CH]O)CC(N)=O + hydrogen atom ([H]) | 4.036
- C-C: [CH2]C(C)CO + N[C]=O | 3.891
- C-C: methyl radical ([CH3]) + NC(=O)C[CH]CO | 3.842
- C-C: C[CH]CO + [CH2]C(N)=O | 3.806
- C-C: C[CH]CC(N)=O + [CH2]O | 3.799

CC(CO)CC1CC1

- C-H: CC(CO)CC1[CH]C1 + hydrogen atom ([H]) | 4.709
- C-H: CC(CO)C[C]1CC1 + hydrogen atom ([H]) | 4.593
- O-H: CC(C[O])CC1CC1 + hydrogen atom ([H]) | 4.523
- C-H: [CH2]C(CO)CC1CC1 + hydrogen atom ([H]) | 4.376
- C-C: [CH2]C(C)CO + [CH]1CC1 | 4.257
- C-H: C[C](CO)CC1CC1 + hydrogen atom ([H]) | 4.208
- C-H: CC([CH]C1CC1)CO + hydrogen atom ([H]) | 4.150
- C-H: CC([CH]O)CC1CC1 + hydrogen atom ([H]) | 4.144
- C-O: [CH2]C(C)CC1CC1 + hydroxyl radical ([OH]) | 4.102
- C-C: methyl radical ([CH3]) + OC[CH]CC1CC1 | 3.850
- C-C: C[CH]CO + [CH2]C1CC1 | 3.701
- C-C: C[CH]CC1CC1 + [CH2]O | 3.694

CC(CO)CCN

- O-H: CC(C[O])CCN + hydrogen atom ([H]) | 4.625
- C-H: [CH2]C(CO)CCN + hydrogen atom ([H]) | 4.388
- N-H: CC(CO)CC[NH] + hydrogen atom ([H]) | 4.312
- C-H: CC([CH]CN)CO + hydrogen atom ([H]) | 4.311
- C-O: [CH2]C(C)CCN + hydroxyl radical ([OH]) | 4.217
- C-H: C[C](CO)CCN + hydrogen atom ([H]) | 4.135
- C-H: CC(CO)C[CH]N + hydrogen atom ([H]) | 4.060
- C-H: CC([CH]O)CCN + hydrogen atom ([H]) | 4.023
- C-C: C[CH]CO + [CH2]CN | 3.933
- C-C: methyl radical ([CH3]) + NCC[CH]CO | 3.837
- C-N: [CH2]CC(C)CO + amino radical ([NH2]) | 3.824
- C-C: C[CH]CCN + [CH2]O | 3.786
- C-C: [CH2]C(C)CO + [CH2]N | 3.653

CC(CO)CN(C)C

- O-H: CC(C[O])CN(C)C + hydrogen atom ([H]) | 4.657
- C-H: [CH2]C(CO)CN(C)C + hydrogen atom ([H]) | 4.414
- C-H: C[C](CO)CN(C)C + hydrogen atom ([H]) | 4.249
- C-O: [CH2]C(C)CN(C)C + hydroxyl radical ([OH]) | 4.240
- C-H: [CH2]N(C)CC(C)CO + hydrogen atom ([H]) | 4.077
- C-H: CC([CH]N(C)C)CO + hydrogen atom ([H]) | 4.051
- C-H: CC([CH]O)CN(C)C + hydrogen atom ([H]) | 4.040
- C-C: methyl radical ([CH3]) + CN(C)C[CH]CO | 3.890
- C-C: C[CH]CN(C)C + [CH2]O | 3.837
- C-C: C[CH]CO + [CH2]N(C)C | 3.624
- C-N: [CH2]C(C)CO + C[N]C | 3.588
- C-N: C[N]CC(C)CO + methyl radical ([CH3]) | 3.421